**Conformers (calculated, gas phase, atoms numbered as in the SMILES, hydrogens last, from a machine-learned potential, ±0.1 kcal/mol)**

**C=C(C=O)/C=C/COC**

conformer: shape | energy above the lowest (kcal/mol)
- 1: C1-C2-C3-O4 180°; C1-C2-C5-C6 -180°; C5-C6-C7-O8 0°; C6-C7-O8-C9 180° | 0.00
- 2: C1-C2-C3-O4 -180°; C1-C2-C5-C6 -178°; C5-C6-C7-O8 11°; C6-C7-O8-C9 81° | 0.78
- 3: C1-C2-C3-O4 -178°; C1-C2-C5-C6 -25°; C5-C6-C7-O8 -123°; C6-C7-O8-C9 71° | 1.43
- 4: C1-C2-C3-O4 -177°; C1-C2-C5-C6 -29°; C5-C6-C7-O8 -128°; C6-C7-O8-C9 -178° | 1.57
- 5: C1-C2-C3-O4 178°; C1-C2-C5-C6 29°; C5-C6-C7-O8 3°; C6-C7-O8-C9 -178° | 1.65

**C=C(C=O)/C=C\COC**

- 1: C1-C2-C3-O4 -176°; C1-C2-C5-C6 -37°; C5-C6-C7-O8 90°; C6-C7-O8-C9 178° | 0.00
- 2: C1-C2-C3-O4 -178°; C1-C2-C5-C6 -38°; C5-C6-C7-O8 -141°; C6-C7-O8-C9 71° | 0.42
- 3: C1-C2-C3-O4 162°; C1-C2-C5-C6 138°; C5-C6-C7-O8 -31°; C6-C7-O8-C9 -71° | 1.57
- 4: C1-C2-C3-O4 175°; C1-C2-C5-C6 30°; C5-C6-C7-O8 150°; C6-C7-O8-C9 80° | 1.65
- 5: C1-C2-C3-O4 176°; C1-C2-C5-C6 51°; C5-C6-C7-O8 -127°; C6-C7-O8-C9 72° | 1.75